# Deprotonation enthalpies, calculated (isolated molecules, 298.15 K, from a machine-learned potential, ±1.9 kJ/mol)

## CC(C)(C)C(N)=O

| ion formed | atom | deprotonation enthalpy (kJ/mol) |
| --- | --- | --- |
| CC(C)(C)C([NH-])=O | N | 1504.5 |

## CC(C)(C)CC(C)(C)O

| ion formed | atom | deprotonation enthalpy (kJ/mol) |
| --- | --- | --- |
| CC(C)(C)CC(C)(C)[O-] | O | 1547.8 |